Dissociation curves of O=C(O)CCP and hydrogen bromide, Br, O···Br (computed, gas phase, molecules kept rigid in the shapes that they have in contact, zero with the same shapes far apart, ±0.004 eV):

{"distance_angstrom": 2.98, "energy_ev": -0.106}
{"distance_angstrom": 3.18, "energy_ev": -0.217}
{"distance_angstrom": 3.38, "energy_ev": -0.242}
{"distance_angstrom": 3.58, "energy_ev": -0.228}
{"distance_angstrom": 3.78, "energy_ev": -0.199}
{"distance_angstrom": 4.08, "energy_ev": -0.153}
{"distance_angstrom": 4.38, "energy_ev": -0.114}
{"distance_angstrom": 4.88, "energy_ev": -0.069}
{"distance_angstrom": 5.38, "energy_ev": -0.042}
{"distance_angstrom": 6.38, "energy_ev": -0.017}
{"distance_angstrom": 7.38, "energy_ev": -0.008}
{"distance_angstrom": 9.38, "energy_ev": -0.003}